Geometry and vibrations, calculated (gas phase, Å, at the energy minimum)

CP(C)/C=C\C=C\C=O, C7H11OP

Harmonic vibrations (cm^-1): 23, 79, 89, 130, 192, 194, 206, 215, 225, 278, 284, 410, 454, 496, 633, 690, 725, 740, 741, 832, 872, 893, 928, 970, 989, 1013, 1036, 1085, 1149, 1214, 1269, 1316, 1317, 1330, 1387, 1419, 1467, 1467, 1477, 1482, 1606, 1676, 1742, 2928, 3026, 3028, 3106, 3115, 3115, 3132, 3132, 3147, 3157, 3180
Zero-point energy: 423.5 kJ/mol
Entropy at 298.15 K (vibrations below 60 cm^-1 counted as 60): 439.0 J/(mol K)
Rotational constants (GHz): 3.613, 0.455, 0.451

20
CP(C)/C=C\C=C\C=O C7H11OP
P 0.6686 0.4157 -1.3109
H 2.4244 1.8475 -0.4290
H 0.2254 0.7870 -3.6631
H -0.7563 1.8875 -2.6760
C -0.3730 0.8692 -2.7562
C -0.8304 0.2540 1.0726
H -1.4463 -1.3765 3.1813
H 1.2547 2.8069 -1.3597
H 0.3891 -3.5419 1.8794
C -0.4579 0.9810 0.0028
H 0.2817 -1.5647 0.6402
H 2.4526 1.7964 -2.1926
C -0.3921 -1.0993 1.3519
O -0.5959 -3.8381 3.6134
C 1.8013 1.8635 -1.3215
H -1.2097 0.1777 -2.8366
H -1.5090 0.6931 1.7966
C -0.2924 -3.1554 2.6587
H -0.8583 1.9885 -0.0899
C -0.7764 -1.7920 2.4387

CS(=O)(=O)c1c(CO)cccc1/N=C/c1cnc2[nH]nnc2c1, C14H13N5O3S

Harmonic vibrations (cm^-1): 12, 27, 36, 62, 69, 89, 133, 156, 180, 185, 206, 215, 242, 246, 250, 292, 295, 321, 359, 381, 382, 424, 446, 451, 477, 519, 523, 533, 545, 556, 571, 577, 624, 633, 672, 706, 710, 747, 772, 787, 796, 802, 835, 868, 915, 923, 958, 967, 978, 981, 987, 997, 999, 1000, 1007, 1041, 1070, 1090, 1135, 1168, 1182, 1190, 1213, 1244, 1271, 1272, 1280, 1307, 1316, 1345, 1346, 1358, 1369, 1399, 1405, 1423, 1434, 1439, 1453, 1464, 1473, 1488, 1513, 1534, 1618, 1624, 1632, 1657, 1693, 3045, 3057, 3059, 3108, 3165, 3181, 3185, 3194, 3197, 3204, 3207, 3669, 3780
Zero-point energy: 705.3 kJ/mol
Entropy at 298.15 K (vibrations below 60 cm^-1 counted as 60): 599.4 J/(mol K)
Rotational constants (GHz): 0.619, 0.110, 0.100

36
CS(=O)(=O)c1c(CO)cccc1/N=C/c1cnc2[nH]nnc2c1 C14H13N5O3S
C 2.0456 2.2297 0.1152
C -1.8268 -2.9461 -0.6073
N 2.8569 5.8821 2.4187
H 0.4612 -0.0881 -3.6245
C 1.0235 2.8709 2.2263
C 0.3493 0.7405 1.1922
O -1.3669 0.6802 -1.6310
C 0.4451 -0.7899 -2.7930
H 0.5894 -1.8072 -3.1457
H -2.9775 -4.5229 -1.4178
C 1.8240 4.0087 2.1425
N 1.9801 5.1026 2.9607
O -2.0868 -1.1964 -3.0623
C -1.7403 -3.6895 0.5708
C -0.9644 -3.2736 1.6420
N 3.2861 5.3298 1.2589
C -0.2479 -2.0905 1.5600
C 1.1503 1.9642 1.1867
H 0.3877 -1.7649 2.3715
C -1.1018 -1.7439 -0.6824
C 2.6665 4.1482 1.0391
H 2.1098 1.5077 -0.6866
H 1.1708 -0.5152 -2.0335
H -2.2993 -4.6122 0.6388
H 3.9720 5.8062 0.7008
H -3.7291 -2.0220 -2.3596
H -2.1791 -3.5458 -2.6493
O -3.9335 -2.8059 -1.8388
S -1.1684 -0.6593 -2.0935
C -0.3147 -1.3149 0.4042
C -2.7167 -3.5051 -1.7022
H 0.3446 2.7050 3.0518
N 2.8121 3.3036 0.0132
H -0.9138 -3.8733 2.5396
N 0.4739 -0.1558 0.2949
H -0.3823 0.6429 1.9998

CS(=O)(=O)c1c(CO)cccc1/N=C\c1cnc2[nH]nnc2c1, C14H13N5O3S

Harmonic vibrations (cm^-1): 15, 30, 32, 59, 69, 96, 138, 142, 179, 205, 215, 235, 246, 255, 262, 266, 311, 346, 351, 396, 417, 423, 449, 452, 478, 517, 521, 537, 547, 554, 572, 593, 627, 638, 656, 703, 714, 744, 770, 787, 800, 801, 823, 876, 913, 916, 950, 957, 975, 980, 984, 992, 997, 999, 1002, 1034, 1069, 1082, 1132, 1163, 1180, 1189, 1212, 1229, 1255, 1276, 1281, 1294, 1305, 1336, 1349, 1354, 1389, 1406, 1410, 1434, 1436, 1448, 1453, 1462, 1474, 1487, 1509, 1537, 1618, 1623, 1635, 1651, 1705, 3055, 3064, 3111, 3114, 3163, 3166, 3175, 3186, 3196, 3208, 3238, 3670, 3791
Zero-point energy: 706.2 kJ/mol
Entropy at 298.15 K (vibrations below 60 cm^-1 counted as 60): 594.6 J/(mol K)
Rotational constants (GHz): 0.443, 0.157, 0.147

36
CS(=O)(=O)c1c(CO)cccc1/N=C\c1cnc2[nH]nnc2c1 C14H13N5O3S
N 3.4027 -2.1048 0.7778
H -2.5725 -2.9970 -0.9851
H -2.4511 -2.6479 1.4547
C 2.8209 -0.9767 1.3140
H 0.3809 2.7303 2.0363
C 0.2580 1.7508 1.5786
O -2.8760 -0.5976 -3.6286
N 4.5865 -1.4613 2.4646
O 0.6282 1.8168 -1.4638
C -1.9218 -1.4042 -2.9680
C 1.6840 -0.2572 0.9645
C 2.2781 1.1760 2.8325
O -0.7299 1.0619 -3.3758
C 1.4037 0.8457 1.7653
N 4.4521 -2.3805 1.4757
H -2.3991 0.1917 -3.9028
H -0.9526 -1.3442 -3.4613
H -1.4009 3.5941 -2.3162
C -1.2898 0.1296 -0.9697
N -0.8495 1.5682 0.9759
C -1.2211 0.3317 0.4212
S -0.6504 1.4374 -1.9895
H -1.8234 2.9925 -0.6794
C -1.6550 -0.6720 1.2891
H -2.7616 2.4461 -2.1157
H 1.0803 -0.5314 0.1142
H -2.2755 -2.4307 -3.0427
C -2.1253 -1.8681 0.7810
N 3.3637 0.5019 3.1874
H 5.3599 -1.5210 3.1023
C -1.7908 2.7577 -1.7394
C 3.5842 -0.5556 2.4063
C -1.7861 -1.0816 -1.4919
H -1.6162 -0.4891 2.3536
H 2.0554 2.0535 3.4281
C -2.1900 -2.0651 -0.5932